Bonds broken and formed (computed, isolated molecules, 298.15 K, bond dissociation enthalpies in kcal/mol, ±0.5 kcal/mol)

C#CCC(=O)OO + ClCl (chlorine) → C#CC(Cl)C(=O)OO + Cl (hydrogen chloride): ΔH -21.0 kcal/mol
  broken: C-H in C#CCC(=O)OO 85.3, Cl-Cl in ClCl (chlorine) 57.8
  formed: C-Cl in C#CC(Cl)C(=O)OO 61.1, H-Cl in Cl (hydrogen chloride) 103.0